Calculated reaction energies (gas phase, 298.15 K, from a machine-learned potential, ±0.7 kcal/mol)

reaction	type	ΔH (kcal/mol)
CCc1ccc([N+](=O)[O-])s1 + 3 hydrogen, [H][H] → CCc1ccc(N)s1 + 2 water, O	reduction of the nitro group with hydrogen	-107.9
CCc1ccc([N+](=O)[O-])s1 + chlorine, ClCl → CCc1cc(Cl)c([N+](=O)[O-])s1 + hydrogen chloride, Cl	chlorination of the aromatic ring	-23.7
CCc1ccc([N+](=O)[O-])s1 + chlorine, ClCl → CC(Cl)c1ccc([N+](=O)[O-])s1 + hydrogen chloride, Cl	chlorination of a saturated carbon	-28.4
CCc1ccc([N+](=O)[O-])s1 + chlorine, ClCl → CCc1sc([N+](=O)[O-])cc1Cl + hydrogen chloride, Cl	chlorination of the aromatic ring	-27.6
CCc1ccc([N+](=O)[O-])s1 + nitric acid, O[N+](=O)[O-] → CCc1sc([N+](=O)[O-])cc1[N+](=O)[O-] + water, O	nitration of the aromatic ring with nitric acid	-26.7
CCc1ccc([N+](=O)[O-])s1 + methane, C → ethane, CC + Cc1ccc([N+](=O)[O-])s1	exchange of groups with methane	2.7
CCc1ccc([N+](=O)[O-])s1 + nitric acid, O[N+](=O)[O-] → CCc1cc([N+](=O)[O-])c([N+](=O)[O-])s1 + water, O	nitration of the aromatic ring with nitric acid	-18.0
CCc1ccc([N+](=O)[O-])s1 + chlorine, ClCl → O=[N+]([O-])c1ccc(CCCl)s1 + hydrogen chloride, Cl	chlorination of a saturated carbon	-27.6
CN(C)c1ccc(C(F)(F)F)s1 + nitric acid, O[N+](=O)[O-] → CN(C)c1cc([N+](=O)[O-])c(C(F)(F)F)s1 + water, O	nitration of the aromatic ring with nitric acid	-23.9
CN(C)c1ccc(C(F)(F)F)s1 + nitric acid, O[N+](=O)[O-] → CN(C)c1sc(C(F)(F)F)cc1[N+](=O)[O-] + water, O	nitration of the aromatic ring with nitric acid	-25.7
CN(C)c1ccc(C(F)(F)F)s1 + chlorine, ClCl → CN(C)c1sc(C(F)(F)F)cc1Cl + hydrogen chloride, Cl	chlorination of the aromatic ring	-25.9
CN(C)c1ccc(C(F)(F)F)s1 + methane, C → Cc1ccc(N(C)C)s1 + fluoroform, FC(F)F	exchange of groups with methane	4.9
CN(C)c1ccc(C(F)(F)F)s1 + chlorine, ClCl → CN(C)c1cc(Cl)c(C(F)(F)F)s1 + hydrogen chloride, Cl	chlorination of the aromatic ring	-26.2
CN(C)c1ccc(C(F)(F)F)s1 + chlorine, ClCl → CN(CCl)c1ccc(C(F)(F)F)s1 + hydrogen chloride, Cl	chlorination of a saturated carbon	-31.6
CN(C)c1ccc(C(N)=O)s1 + methane, C → Cc1ccc(N(C)C)s1 + formamide, NC=O	exchange of groups with methane	10.3
CN(C)c1ccc(C(N)=O)s1 + chlorine, ClCl → CN(C)c1sc(C(N)=O)cc1Cl + hydrogen chloride, Cl	chlorination of the aromatic ring	-26.2
CN(C)c1ccc(C(N)=O)s1 + chlorine, ClCl → CN(C)c1cc(Cl)c(C(N)=O)s1 + hydrogen chloride, Cl	chlorination of the aromatic ring	-29.1
CN(C)c1ccc(C(N)=O)s1 + water, O → CN(C)c1ccc(C(=O)O)s1 + ammonia, N	hydrolysis of the C(=O)-N bond	-0.2
CN(C)c1ccc(C(N)=O)s1 + nitric acid, O[N+](=O)[O-] → CN(C)c1cc([N+](=O)[O-])c(C(N)=O)s1 + water, O	nitration of the aromatic ring with nitric acid	-27.8
CN(C)c1ccc(C(N)=O)s1 + nitric acid, O[N+](=O)[O-] → CN(C)c1sc(C(N)=O)cc1[N+](=O)[O-] + water, O	nitration of the aromatic ring with nitric acid	-27.1
CN(C)c1ccc(C(N)=O)s1 + chlorine, ClCl → CN(CCl)c1ccc(C(N)=O)s1 + hydrogen chloride, Cl	chlorination of a saturated carbon	-31.8
CN(C)c1ccc(CO)s1 + chlorine, ClCl → CN(C)c1sc(CO)cc1Cl + hydrogen chloride, Cl	chlorination of the aromatic ring	-27.1
CN(C)c1ccc(CO)s1 + nitric acid, O[N+](=O)[O-] → CN(C)c1cc([N+](=O)[O-])c(CO)s1 + water, O	nitration of the aromatic ring with nitric acid	-31.4
CN(C)c1ccc(CO)s1 + nitric acid, O[N+](=O)[O-] → CN(C)c1sc(CO)cc1[N+](=O)[O-] + water, O	nitration of the aromatic ring with nitric acid	-27.8
CN(C)c1ccc(CO)s1 + methane, C → methanol, CO + Cc1ccc(N(C)C)s1	exchange of groups with methane	5.4
CN(C)c1ccc(CO)s1 → CN(C)c1ccc(C=O)s1 + hydrogen, [H][H]	loss of hydrogen from the alcohol	10.9
CN(C)c1ccc(CO)s1 + chlorine, ClCl → CN(C)c1cc(Cl)c(CO)s1 + hydrogen chloride, Cl	chlorination of the aromatic ring	-28.9
CN(C)c1ccc(CO)s1 + chlorine, ClCl → CN(CCl)c1ccc(CO)s1 + hydrogen chloride, Cl	chlorination of a saturated carbon	-32.6
CN(C)c1ccc(CO)s1 + chlorine, ClCl → CN(C)c1ccc(C(O)Cl)s1 + hydrogen chloride, Cl	chlorination of a saturated carbon	-31.9
CN(C)c1ccc(F)s1 + chlorine, ClCl → CN(C)c1cc(Cl)c(F)s1 + hydrogen chloride, Cl	chlorination of the aromatic ring	-26.3
CN(C)c1ccc(F)s1 + chlorine, ClCl → CN(CCl)c1ccc(F)s1 + hydrogen chloride, Cl	chlorination of a saturated carbon	-32.5
CN(C)c1ccc(F)s1 + chlorine, ClCl → CN(C)c1sc(F)cc1Cl + hydrogen chloride, Cl	chlorination of the aromatic ring	-27.1
CN(C)c1ccc(F)s1 + nitric acid, O[N+](=O)[O-] → CN(C)c1sc(F)cc1[N+](=O)[O-] + water, O	nitration of the aromatic ring with nitric acid	-27.0
CN(C)c1ccc(F)s1 + nitric acid, O[N+](=O)[O-] → CN(C)c1cc([N+](=O)[O-])c(F)s1 + water, O	nitration of the aromatic ring with nitric acid	-25.8
CN(C)c1ccc(N(C)C)s1 + nitric acid, O[N+](=O)[O-] → CN(C)c1cc([N+](=O)[O-])c(N(C)C)s1 + water, O	nitration of the aromatic ring with nitric acid	-29.5
CN(C)c1ccc(N(C)C)s1 + chlorine, ClCl → CN(C)c1cc(Cl)c(N(C)C)s1 + hydrogen chloride, Cl	chlorination of the aromatic ring	-28.6
CN(C)c1ccc(N(C)C)s1 + chlorine, ClCl → CN(C)c1ccc(N(C)CCl)s1 + hydrogen chloride, Cl	chlorination of a saturated carbon	-33.4
CN(C)c1ccc(S(C)(=O)=O)s1 + chlorine, ClCl → CN(CCl)c1ccc(S(C)(=O)=O)s1 + hydrogen chloride, Cl	chlorination of a saturated carbon	-31.5
CN(C)c1ccc(S(C)(=O)=O)s1 + chlorine, ClCl → CN(C)c1cc(Cl)c(S(C)(=O)=O)s1 + hydrogen chloride, Cl	chlorination of the aromatic ring	-26.4
CN(C)c1ccc(S(C)(=O)=O)s1 + chlorine, ClCl → CN(C)c1ccc(S(=O)(=O)CCl)s1 + hydrogen chloride, Cl	chlorination of a saturated carbon	-23.4
CN(C)c1ccc(S(C)(=O)=O)s1 + nitric acid, O[N+](=O)[O-] → CN(C)c1cc([N+](=O)[O-])c(S(C)(=O)=O)s1 + water, O	nitration of the aromatic ring with nitric acid	-24.4
CN(C)c1ccc(S(C)(=O)=O)s1 + nitric acid, O[N+](=O)[O-] → CN(C)c1sc(S(C)(=O)=O)cc1[N+](=O)[O-] + water, O	nitration of the aromatic ring with nitric acid	-25.2
CN(C)c1ccc(S(C)(=O)=O)s1 + chlorine, ClCl → CN(C)c1sc(S(C)(=O)=O)cc1Cl + hydrogen chloride, Cl	chlorination of the aromatic ring	-25.6
CN(C)c1ccc(S)s1 + chlorine, ClCl → CN(C)c1cc(Cl)c(S)s1 + hydrogen chloride, Cl	chlorination of the aromatic ring	-28.2
CN(C)c1ccc(S)s1 + chlorine, ClCl → CN(C)c1sc(S)cc1Cl + hydrogen chloride, Cl	chlorination of the aromatic ring	-26.7
CN(C)c1ccc(S)s1 + nitric acid, O[N+](=O)[O-] → CN(C)c1cc([N+](=O)[O-])c(S)s1 + water, O	nitration of the aromatic ring with nitric acid	-28.8
CN(C)c1ccc(S)s1 + nitric acid, O[N+](=O)[O-] → CN(C)c1sc(S)cc1[N+](=O)[O-] + water, O	nitration of the aromatic ring with nitric acid	-27.0
CN(C)c1ccc(S)s1 + chlorine, ClCl → CN(CCl)c1ccc(S)s1 + hydrogen chloride, Cl	chlorination of a saturated carbon	-32.3